# Calculated bond dissociation enthalpies (gas phase, 298.15 K, ±1.9 kJ/mol)

## Cc1csc(O)n1

{"bond": "C-H", "radicals_formed": "Cc1[c]sc(O)n1 + [H] (hydrogen atom)", "bond_dissociation_enthalpy_kj_per_mol": 497}
{"bond": "C-O", "radicals_formed": "Cc1cs[c]n1 + [OH] (hydroxyl radical)", "bond_dissociation_enthalpy_kj_per_mol": 473}
{"bond": "C-C", "radicals_formed": "[CH3] (methyl radical) + Oc1n[c]cs1", "bond_dissociation_enthalpy_kj_per_mol": 449}
{"bond": "C-H", "radicals_formed": "[CH2]c1csc(O)n1 + [H] (hydrogen atom)", "bond_dissociation_enthalpy_kj_per_mol": 374}
{"bond": "O-H", "radicals_formed": "Cc1csc([O])n1 + [H] (hydrogen atom)", "bond_dissociation_enthalpy_kj_per_mol": 329}

## Cc1csc([N+](=O)[O-])n1

{"bond": "C-H", "radicals_formed": "Cc1[c]sc([N+](=O)[O-])n1 + [H] (hydrogen atom)", "bond_dissociation_enthalpy_kj_per_mol": 495}
{"bond": "C-C", "radicals_formed": "[CH3] (methyl radical) + O=[N+]([O-])c1n[c]cs1", "bond_dissociation_enthalpy_kj_per_mol": 454}
{"bond": "C-H", "radicals_formed": "[CH2]c1csc([N+](=O)[O-])n1 + [H] (hydrogen atom)", "bond_dissociation_enthalpy_kj_per_mol": 384}
{"bond": "C-N", "radicals_formed": "Cc1cs[c]n1 + O=[N+][O-]", "bond_dissociation_enthalpy_kj_per_mol": 275}

## Cc1cscn1

{"bond": "C-H", "radicals_formed": "Cc1[c]scn1 + [H] (hydrogen atom)", "bond_dissociation_enthalpy_kj_per_mol": 496}
{"bond": "C-H", "radicals_formed": "Cc1cs[c]n1 + [H] (hydrogen atom)", "bond_dissociation_enthalpy_kj_per_mol": 466}
{"bond": "C-C", "radicals_formed": "[CH3] (methyl radical) + [c]1cscn1", "bond_dissociation_enthalpy_kj_per_mol": 448}
{"bond": "C-H", "radicals_formed": "[CH2]c1cscn1 + [H] (hydrogen atom)", "bond_dissociation_enthalpy_kj_per_mol": 380}

## Cc1nc(C#N)cs1

{"bond": "C-C", "radicals_formed": "Cc1n[c]cs1 + [C]#N", "bond_dissociation_enthalpy_kj_per_mol": 558}
{"bond": "C-H", "radicals_formed": "Cc1nc(C#N)[c]s1 + [H] (hydrogen atom)", "bond_dissociation_enthalpy_kj_per_mol": 501}
{"bond": "C-C", "radicals_formed": "[CH3] (methyl radical) + N#Cc1cs[c]n1", "bond_dissociation_enthalpy_kj_per_mol": 444}
{"bond": "C-H", "radicals_formed": "[CH2]c1nc(C#N)cs1 + [H] (hydrogen atom)", "bond_dissociation_enthalpy_kj_per_mol": 377}

## Cc1nc(C(C)C)cs1

{"bond": "C-H", "radicals_formed": "Cc1nc(C(C)C)[c]s1 + [H] (hydrogen atom)", "bond_dissociation_enthalpy_kj_per_mol": 495}
{"bond": "C-C", "radicals_formed": "Cc1n[c]cs1 + C[CH]C (isopropyl radical)", "bond_dissociation_enthalpy_kj_per_mol": 439}
{"bond": "C-C", "radicals_formed": "[CH3] (methyl radical) + CC(C)c1cs[c]n1", "bond_dissociation_enthalpy_kj_per_mol": 435}
{"bond": "C-H", "radicals_formed": "[CH2]C(C)c1csc(C)n1 + [H] (hydrogen atom)", "bond_dissociation_enthalpy_kj_per_mol": 427}
{"bond": "C-H", "radicals_formed": "[CH2]c1nc(C(C)C)cs1 + [H] (hydrogen atom)", "bond_dissociation_enthalpy_kj_per_mol": 371}
{"bond": "C-H", "radicals_formed": "C[C](C)c1csc(C)n1 + [H] (hydrogen atom)", "bond_dissociation_enthalpy_kj_per_mol": 359}
{"bond": "C-C", "radicals_formed": "C[CH]c1csc(C)n1 + [CH3] (methyl radical)", "bond_dissociation_enthalpy_kj_per_mol": 323}

## Cc1nc(Cl)cs1

{"bond": "C-H", "radicals_formed": "Cc1nc(Cl)[c]s1 + [H] (hydrogen atom)", "bond_dissociation_enthalpy_kj_per_mol": 502}
{"bond": "C-C", "radicals_formed": "[CH3] (methyl radical) + Clc1cs[c]n1", "bond_dissociation_enthalpy_kj_per_mol": 442}
{"bond": "C-Cl", "radicals_formed": "Cc1n[c]cs1 + [Cl] (chlorine atom)", "bond_dissociation_enthalpy_kj_per_mol": 406}
{"bond": "C-H", "radicals_formed": "[CH2]c1nc(Cl)cs1 + [H] (hydrogen atom)", "bond_dissociation_enthalpy_kj_per_mol": 371}